Bond dissociation enthalpy by substituent, computed (isolated molecules, 298.15 K, ±2 kJ/mol)

substituent,molecule,product,bond dissociation enthalpy (kJ/mol)
phenyl,BrC(Cc1ccccc1)c1ccco1,Br[CH]c1ccco1 + [CH2]c1ccccc1,274
acetyl,CC(=O)CC(Br)c1ccco1,[CH2]C(C)=O + Br[CH]c1ccco1,296
carboxy,O=C(O)CC(Br)c1ccco1,[CH2]C(=O)O + Br[CH]c1ccco1,301
hydroxy,OCC(Br)c1ccco1,[CH2]O + Br[CH]c1ccco1,312
cyclobutyl,BrC(CC1CCC1)c1ccco1,Br[CH]c1ccco1 + [CH2]C1CCC1,320
H,CC(Br)c1ccco1,[CH3] + Br[CH]c1ccco1,322
propargyl,C#CCCC(Br)c1ccco1,C#CC[CH2] + Br[CH]c1ccco1,327